Conformers of CS(=O)(=O)c1cc(-c2ccncc2)no1, calculated (gas phase, atoms numbered as in the SMILES, hydrogens last, from a machine-learned potential, ±0.4 kJ/mol)

conformer	shape	energy above the lowest (kJ/mol)
1	C1-S2-C5-C6 -121°; C6-C7-C8-C9 -6°	0.00
2	C1-S2-C5-C6 -117°; C6-C7-C8-C9 12°	0.08